Geometry of C=C/C=C(\C(=O)SC)N(C)C, C8H13NOS (computed, isolated molecules, Å, at the energy minimum):

Rotational constants (GHz): 1.111, 0.753, 0.503

24
C8H13NOS
O 0.5899 -1.5680 1.3909
C -1.9025 -1.6980 -0.2148
H 4.3370 -1.6113 0.5375
C 3.2937 -1.6711 0.8357
S 2.4289 -0.3756 -0.0640
C -3.1251 -2.0925 -0.5982
H 1.2114 1.7042 1.4546
C -0.2437 0.1716 -0.0395
H -0.0694 3.1049 -1.5881
H -2.1559 0.3347 -0.8682
C -0.6065 2.2003 -1.3104
H -0.2925 2.6361 1.3187
H -1.2287 -2.4043 0.2475
H 1.1612 3.1334 0.4228
H -3.4514 -3.1126 -0.4638
C -1.4524 -0.3302 -0.3817
H -0.7765 1.6028 -2.2032
C 0.8043 -0.6990 0.5774
H 2.8858 -2.6436 0.5773
N 0.2060 1.4567 -0.3714
C 0.5884 2.2768 0.7733
H -1.5777 2.4963 -0.8916
H 3.1999 -1.5132 1.9058
H -3.8243 -1.3983 -1.0465